Calculated positions (Å), relaxed molecules. Atoms in the order of the SMILES, hydrogens last

ClC[C@H]1C=C[C@@H](c2ccc(Cl)cc2)C=C1

atom	x (Å)	y (Å)	z (Å)
Cl1	-0.915	0.934	-3.078
C2	0.827	1.255	-3.309
C3	1.650	0.939	-2.064
C4	1.280	1.816	-0.908
C5	1.017	1.358	0.315
C6	1.029	-0.097	0.689
C7	-0.294	-0.497	1.319
C8	-1.472	-0.411	0.575
C9	-2.692	-0.769	1.132
C10	-2.731	-1.217	2.447
Cl11	-4.251	-1.666	3.148
C12	-1.575	-1.312	3.206
C13	-0.360	-0.948	2.633
C14	1.341	-0.975	-0.490
C15	1.603	-0.516	-1.712
H16	1.146	0.643	-4.148
H17	0.915	2.305	-3.574
H18	2.679	1.187	-2.365
H19	1.235	2.882	-1.098
H20	0.758	2.054	1.104
H21	1.800	-0.254	1.451
H22	-1.430	-0.060	-0.448
H23	-3.604	-0.704	0.559
H24	-1.626	-1.665	4.226
H25	0.546	-1.022	3.220
H26	1.325	-2.043	-0.312
H27	1.802	-1.218	-2.514

Bonds of each atom but hydrogen, with their lengths:
Cl1: C2 1.786
C2: Cl1 1.786, C3 1.526, H16 1.086, H17 1.086
C3: C2 1.526, C4 1.497, C15 1.498, H18 1.100
C4: C3 1.497, C5 1.332, H19 1.084
C5: C4 1.332, C6 1.502, H20 1.084
C6: C5 1.502, C7 1.519, C14 1.503, H21 1.095
C7: C6 1.519, C8 1.396, C13 1.391
C8: C7 1.396, C9 1.388, H22 1.082
C9: C8 1.388, C10 1.390, H23 1.079
C10: C9 1.390, Cl11 1.733, C12 1.386
Cl11: C10 1.733
C12: C10 1.386, C13 1.392, H24 1.081
C13: C7 1.391, C12 1.392, H25 1.082
C14: C6 1.503, C15 1.331, H26 1.083
C15: C3 1.498, C14 1.331, H27 1.084

CCCC(=O)N(C)CBr

atom	x (Å)	y (Å)	z (Å)
C1	2.038	-0.782	-2.463
C2	1.238	0.292	-1.744
C3	0.554	-0.263	-0.506
C4	-0.233	0.796	0.237
O5	-0.305	1.943	-0.154
N6	-0.859	0.407	1.413
C7	-1.774	1.346	2.044
C8	-1.000	-0.941	1.771
Br9	-2.583	-1.826	0.918
H10	2.532	-0.381	-3.346
H11	2.807	-1.202	-1.813
H12	1.395	-1.602	-2.785
H13	1.886	1.119	-1.453
H14	0.487	0.717	-2.408
H15	-0.126	-1.075	-0.779
H16	1.298	-0.695	0.169
H17	-1.475	2.352	1.778
H18	-1.728	1.217	3.123
H19	-2.796	1.172	1.704
H20	-1.195	-1.045	2.830
H21	-0.163	-1.549	1.462

Bonds of each atom but hydrogen, with their lengths:
C1: C2 1.520, H10 1.088, H11 1.091, H12 1.091
C2: C1 1.520, C3 1.519, H13 1.090, H14 1.089
C3: C2 1.519, C4 1.514, H15 1.094, H16 1.094
C4: C3 1.514, O5 1.214, N6 1.388
O5: C4 1.214
N6: C4 1.388, C7 1.455, C8 1.402
C7: N6 1.455, H17 1.083, H18 1.088, H19 1.091
C8: N6 1.402, Br9 2.004, H20 1.082, H21 1.080
Br9: C8 2.004

O=C(O)CCSSCc1ccc(C(F)(F)F)cc1

atom	x (Å)	y (Å)	z (Å)
O1	0.582	-1.604	2.511
C2	0.447	-0.416	2.647
O3	-0.594	0.125	3.313
C4	1.365	0.639	2.094
C5	0.598	1.595	1.190
S6	1.660	2.700	0.207
S7	2.951	1.472	-0.766
C8	2.007	0.909	-2.227
C9	0.759	0.183	-1.834
C10	-0.489	0.754	-2.063
C11	-1.644	0.151	-1.572
C12	-1.547	-1.031	-0.851
C13	-2.764	-1.641	-0.226
F14	-2.750	-2.976	-0.298
F15	-2.849	-1.327	1.080
F16	-3.895	-1.220	-0.798
C17	-0.306	-1.632	-0.643
C18	0.836	-1.026	-1.139
H19	-1.153	-0.612	3.591
H20	1.820	1.189	2.917
H21	2.147	0.129	1.537
H22	-0.013	2.282	1.776
H23	-0.063	1.052	0.520
H24	1.788	1.768	-2.858
H25	2.709	0.258	-2.750
H26	-0.559	1.690	-2.599
H27	-2.609	0.608	-1.737
H28	-0.234	-2.548	-0.074
H29	1.804	-1.471	-0.945

Bonds of each atom but hydrogen, with their lengths:
O1: C2 1.203
C2: O1 1.203, O3 1.349, C4 1.504
O3: C2 1.349, H19 0.966
C4: C2 1.504, C5 1.523, H20 1.089, H21 1.087
C5: C4 1.523, S6 1.821, H22 1.090, H23 1.087
S6: C5 1.821, S7 2.030
S7: S6 2.030, C8 1.828
C8: S7 1.828, C9 1.496, H24 1.088, H25 1.091
C9: C8 1.496, C10 1.391, C18 1.397
C10: C9 1.391, C11 1.392, H26 1.081
C11: C10 1.392, C12 1.388, H27 1.080
C12: C11 1.388, C13 1.498, C17 1.394
C13: C12 1.498, F14 1.337, F15 1.346, F16 1.336
F14: C13 1.337
F15: C13 1.346
F16: C13 1.336
C17: C12 1.394, C18 1.385, H28 1.081
C18: C9 1.397, C17 1.385, H29 1.083